Geometry and vibrations (computed, gas phase, Å, at the energy minimum):

**C=C(C)C(=N)CCC(=O)O, C7H11NO2**

Vibrational wavenumbers, cm⁻¹: 43, 65, 84, 171, 211, 230, 239, 333, 339, 386, 450, 498, 554, 576, 601, 695, 744, 771, 845, 878, 921, 928, 952, 966, 996, 1021, 1055, 1070, 1093, 1180, 1241, 1283, 1314, 1344, 1377, 1412, 1450, 1456, 1472, 1480, 1487, 1495, 1509, 1650, 1688, 1827, 3034, 3043, 3067, 3088, 3096, 3138, 3139, 3162, 3253, 3392, 3498
Zero-point energy: 4.791 eV
Entropy at 298.15 K (vibrations below 60 cm^-1 counted as 60): 419.0 J/(mol K)
Rotational constants (GHz): 2.984, 0.685, 0.601

21
C=C(C)C(=N)CCC(=O)O
C -2.347 -0.499 -0.754
C -1.483 0.515 -0.617
C -1.903 1.935 -0.864
C -0.081 0.277 -0.193
N 0.747 1.231 0.020
C 0.391 -1.144 -0.006
C 1.895 -1.317 0.216
C 2.358 -1.028 1.633
O 2.706 -1.895 2.391
O 2.362 0.259 1.995
H -3.371 -0.314 -1.046
H -2.067 -1.525 -0.573
H -2.941 1.971 -1.183
H -1.294 2.399 -1.641
H -1.808 2.540 0.039
H 0.330 2.142 -0.144
H 0.111 -1.704 -0.899
H -0.167 -1.596 0.819
H 2.440 -0.680 -0.481
H 2.159 -2.353 0.021
H 1.965 0.785 1.267

**C[C@@]1(OCc2nncs2)CCC[C@@H]([C@@H](O)[Si](C)(C)C)[C@@H]1NN, C14H28N4O2SSi**

Vibrational wavenumbers, cm⁻¹: 15, 22, 31, 42, 56, 60, 100, 102, 116, 141, 148, 153, 158, 164, 175, 191, 203, 214, 224, 234, 248, 254, 264, 288, 306, 320, 326, 338, 354, 387, 409, 430, 445, 473, 514, 523, 534, 594, 599, 616, 626, 659, 661, 681, 693, 703, 710, 722, 766, 771, 784, 787, 828, 829, 860, 864, 868, 885, 906, 910, 914, 926, 956, 997, 1006, 1017, 1029, 1033, 1050, 1071, 1093, 1104, 1111, 1125, 1147, 1173, 1178, 1208, 1218, 1226, 1234, 1257, 1261, 1278, 1283, 1286, 1292, 1295, 1306, 1325, 1331, 1347, 1356, 1372, 1379, 1384, 1388, 1391, 1420, 1444, 1448, 1455, 1461, 1463, 1467, 1471, 1479, 1491, 1493, 1495, 1507, 1509, 1514, 1516, 1526, 1672, 2921, 3013, 3025, 3026, 3029, 3030, 3033, 3043, 3047, 3051, 3057, 3077, 3081, 3096, 3100, 3105, 3106, 3113, 3114, 3116, 3124, 3133, 3157, 3245, 3457, 3478, 3567, 3583
Zero-point energy: 11.554 eV
Entropy at 298.15 K (vibrations below 60 cm^-1 counted as 60): 704.5 J/(mol K)
Rotational constants (GHz): 0.589, 0.111, 0.103

50
C[C@@]1(OCc2nncs2)CCC[C@@H]([C@@H](O)[Si](C)(C)C)[C@@H]1NN
C -0.483 -2.411 1.791
C -0.581 -1.490 0.580
O -0.313 -2.203 -0.650
C -1.193 -3.255 -0.980
C -0.697 -4.586 -0.500
N -1.458 -5.466 0.077
N -0.788 -6.617 0.405
C 0.464 -6.562 0.066
S 0.940 -5.096 -0.695
C -1.980 -0.864 0.527
C -2.026 0.383 1.395
C -1.154 1.479 0.778
C 0.040 0.933 -0.022
C 1.124 2.020 -0.105
O 2.193 1.660 -0.987
Si 0.574 3.709 -0.799
C -0.425 3.414 -2.352
C -0.411 4.735 0.423
C 2.129 4.652 -1.211
C 0.526 -0.380 0.620
N 1.781 -0.806 -0.003
N 2.436 -1.832 0.753
H -0.695 -1.838 2.693
H 0.511 -2.836 1.898
H -1.219 -3.214 1.732
H -1.260 -3.271 -2.068
H -2.197 -3.115 -0.580
H 1.154 -7.368 0.253
H -2.725 -1.589 0.858
H -2.212 -0.596 -0.506
H -3.051 0.733 1.507
H -1.675 0.138 2.399
H -1.764 2.096 0.117
H -0.783 2.139 1.566
H -0.279 0.708 -1.046
H 1.517 2.163 0.915
H 2.456 0.773 -0.692
H 0.146 2.806 -3.054
H -1.364 2.897 -2.144
H -0.669 4.358 -2.842
H -1.422 4.363 0.583
H 0.089 4.780 1.392
H -0.488 5.759 0.050
H 2.719 4.113 -1.950
H 1.888 5.641 -1.605
H 2.750 4.786 -0.324
H 0.764 -0.183 1.669
H 1.546 -1.164 -0.923
H 2.138 -2.747 0.429
H 3.425 -1.750 0.561

**C[C@@]1(OCc2nncs2)CCC[C@@H]([C@@H](O)[Si](C)(C)C)[C@H]1NN, C14H28N4O2SSi**

Vibrational wavenumbers, cm⁻¹: 8, 10, 36, 43, 51, 74, 96, 115, 128, 138, 147, 153, 165, 169, 179, 194, 203, 210, 221, 228, 234, 245, 258, 287, 291, 324, 332, 356, 363, 387, 408, 433, 442, 470, 510, 527, 566, 589, 596, 620, 645, 655, 678, 685, 692, 696, 704, 719, 765, 766, 787, 802, 822, 832, 859, 862, 864, 869, 881, 894, 908, 914, 946, 978, 989, 1003, 1009, 1032, 1054, 1063, 1078, 1107, 1109, 1126, 1138, 1170, 1187, 1207, 1221, 1229, 1240, 1258, 1282, 1283, 1290, 1295, 1305, 1310, 1317, 1328, 1344, 1354, 1374, 1379, 1392, 1395, 1405, 1419, 1426, 1444, 1457, 1460, 1463, 1467, 1472, 1474, 1481, 1485, 1491, 1497, 1501, 1506, 1507, 1513, 1517, 1670, 2952, 2961, 3017, 3022, 3024, 3027, 3028, 3046, 3048, 3062, 3064, 3077, 3089, 3098, 3104, 3106, 3107, 3113, 3115, 3119, 3129, 3137, 3161, 3245, 3460, 3494, 3520, 3581
Zero-point energy: 11.559 eV
Entropy at 298.15 K (vibrations below 60 cm^-1 counted as 60): 701.6 J/(mol K)
Rotational constants (GHz): 0.487, 0.118, 0.116

50
C[C@@]1(OCc2nncs2)CCC[C@@H]([C@@H](O)[Si](C)(C)C)[C@H]1NN
C -0.073 -0.714 -1.843
C 0.169 -1.558 -0.597
O -0.463 -2.860 -0.764
C 0.202 -3.853 -1.513
C 0.179 -3.626 -2.995
N 1.264 -3.488 -3.699
N 1.013 -3.279 -5.029
C -0.261 -3.264 -5.284
S -1.272 -3.511 -3.919
C 1.657 -1.709 -0.286
C 2.263 -0.425 0.271
C 1.524 0.042 1.522
C 0.031 0.271 1.264
C -0.194 1.589 0.497
O -1.495 1.695 -0.105
Si -0.118 3.158 1.570
C -0.579 4.583 0.457
C 1.584 3.500 2.283
C -1.355 2.985 2.958
C -0.538 -1.029 0.659
N -1.980 -0.931 0.406
N -2.682 -0.919 1.655
H -1.129 -0.714 -2.107
H 0.226 0.317 -1.681
H 0.501 -1.103 -2.682
H -0.321 -4.780 -1.280
H 1.246 -3.968 -1.226
H -0.654 -3.105 -6.275
H 2.194 -2.015 -1.186
H 1.768 -2.505 0.457
H 2.249 0.354 -0.493
H 3.313 -0.603 0.508
H 1.634 -0.720 2.299
H 1.985 0.951 1.908
H -0.484 0.357 2.225
H 0.561 1.672 -0.297
H -1.870 0.797 -0.134
H 0.147 4.700 -0.350
H -0.608 5.520 1.016
H -1.556 4.413 0.008
H 2.361 3.437 1.519
H 1.608 4.514 2.689
H 1.848 2.818 3.092
H -1.444 3.922 3.511
H -2.336 2.730 2.558
H -1.066 2.207 3.667
H -0.363 -1.805 1.419
H -2.248 -1.740 -0.142
H -3.562 -0.444 1.512
H -2.880 -1.867 1.957

**C[C@@]1(OCc2nncs2)CCC[C@H]([C@@H](O)[Si](C)(C)C)[C@@H]1NN, C14H28N4O2SSi**

Vibrational wavenumbers, cm⁻¹: 12, 19, 26, 37, 50, 72, 79, 105, 126, 133, 143, 147, 153, 160, 173, 187, 196, 199, 211, 226, 230, 236, 258, 269, 277, 301, 317, 349, 360, 372, 376, 417, 450, 484, 518, 536, 565, 605, 612, 623, 647, 660, 679, 688, 700, 707, 716, 735, 755, 763, 785, 798, 826, 830, 844, 860, 865, 884, 892, 914, 918, 933, 950, 978, 988, 996, 1022, 1028, 1044, 1050, 1078, 1104, 1113, 1137, 1153, 1161, 1175, 1198, 1215, 1230, 1240, 1252, 1268, 1278, 1284, 1285, 1291, 1298, 1308, 1320, 1328, 1337, 1359, 1370, 1379, 1392, 1396, 1404, 1414, 1441, 1446, 1458, 1461, 1463, 1470, 1471, 1478, 1484, 1496, 1500, 1507, 1510, 1516, 1520, 1525, 1671, 2900, 3021, 3021, 3022, 3028, 3029, 3029, 3034, 3040, 3045, 3047, 3076, 3083, 3084, 3098, 3102, 3105, 3109, 3110, 3118, 3118, 3122, 3144, 3244, 3475, 3532, 3574, 3598
Zero-point energy: 11.540 eV
Entropy at 298.15 K (vibrations below 60 cm^-1 counted as 60): 710.4 J/(mol K)
Rotational constants (GHz): 0.616, 0.103, 0.097

50
C[C@@]1(OCc2nncs2)CCC[C@H]([C@@H](O)[Si](C)(C)C)[C@@H]1NN
C -0.265 1.641 1.963
C 0.622 0.503 1.476
O 2.006 0.843 1.690
C 2.389 1.156 3.012
C 3.880 1.225 3.045
N 4.531 1.977 3.881
N 5.890 1.838 3.765
C 6.209 0.987 2.837
S 4.880 0.275 2.014
C 0.289 -0.818 2.174
C -1.065 -1.379 1.745
C -1.146 -1.535 0.231
C -0.865 -0.210 -0.473
C -0.984 -0.296 -2.001
O -0.236 -1.380 -2.555
Si -2.731 -0.438 -2.728
C -3.838 0.812 -1.879
C -2.578 -0.036 -4.543
C -3.422 -2.162 -2.534
C 0.510 0.344 -0.055
N 1.581 -0.483 -0.645
N 2.794 0.205 -0.959
H 0.053 2.579 1.508
H -1.307 1.471 1.707
H -0.210 1.744 3.047
H 2.000 2.121 3.341
H 2.054 0.389 3.714
H 7.232 0.757 2.588
H 1.073 -1.543 1.935
H 0.305 -0.682 3.256
H -1.224 -2.340 2.234
H -1.864 -0.718 2.091
H -0.426 -2.284 -0.107
H -2.129 -1.907 -0.057
H -1.615 0.517 -0.143
H -0.589 0.658 -2.396
H 0.642 -1.305 -2.146
H -3.415 1.817 -1.929
H -4.819 0.845 -2.356
H -3.992 0.564 -0.828
H -1.872 -0.718 -5.018
H -2.215 0.982 -4.694
H -3.538 -0.129 -5.054
H -3.770 -2.364 -1.521
H -4.268 -2.306 -3.208
H -2.659 -2.899 -2.786
H 0.628 1.335 -0.501
H 1.841 -1.224 -0.008
H 2.966 0.930 -0.271
H 2.664 0.643 -1.861

**C#C[C@@H](C=C)OC/C=C\c1cccs1, C12H12OS**

Vibrational wavenumbers, cm⁻¹: 26, 33, 48, 83, 98, 135, 155, 170, 212, 227, 267, 327, 384, 397, 453, 487, 535, 554, 584, 615, 623, 648, 673, 687, 713, 756, 771, 800, 868, 873, 896, 930, 958, 975, 989, 1004, 1016, 1024, 1064, 1094, 1097, 1117, 1138, 1149, 1239, 1281, 1292, 1316, 1328, 1369, 1394, 1406, 1444, 1451, 1478, 1524, 1565, 1682, 1697, 2169, 2969, 3002, 3055, 3155, 3156, 3180, 3183, 3215, 3230, 3250, 3253, 3458
Zero-point energy: 5.542 eV
Entropy at 298.15 K (vibrations below 60 cm^-1 counted as 60): 499.4 J/(mol K)
Rotational constants (GHz): 1.126, 0.335, 0.287

26
C#C[C@@H](C=C)OC/C=C\c1cccs1
C -1.753 -0.647 -2.102
C -0.722 -1.153 -1.738
C 0.529 -1.759 -1.259
C 1.661 -1.644 -2.240
C 1.559 -1.169 -3.477
O 0.975 -1.160 -0.052
C 0.084 -1.398 1.038
C 0.696 -0.869 2.292
C 0.517 0.373 2.765
C -0.238 1.437 2.115
C -0.413 1.699 0.777
C -1.213 2.846 0.539
C -1.629 3.446 1.694
S -1.048 2.621 3.074
H -2.663 -0.201 -2.420
H 0.335 -2.824 -1.070
H 2.609 -1.996 -1.853
H 0.617 -0.808 -3.864
H 2.421 -1.133 -4.126
H -0.087 -2.476 1.127
H -0.876 -0.911 0.843
H 1.321 -1.545 2.859
H 0.969 0.624 3.717
H 0.050 1.106 0.003
H -1.459 3.216 -0.444
H -2.242 4.324 1.806

**O=C(O)C/C(O)=C\Cl, C4H5ClO3**

Vibrational wavenumbers, cm⁻¹: 42, 58, 175, 229, 256, 364, 436, 468, 514, 541, 621, 670, 699, 796, 834, 914, 943, 976, 1172, 1210, 1241, 1296, 1324, 1401, 1431, 1459, 1726, 1795, 3035, 3154, 3239, 3661, 3758
Zero-point energy: 2.507 eV
Entropy at 298.15 K (vibrations below 60 cm^-1 counted as 60): 380.1 J/(mol K)
Rotational constants (GHz): 2.909, 0.976, 0.759

13
O=C(O)C/C(O)=C\Cl
O -0.655 1.780 -0.978
C -0.202 1.480 0.103
O 0.292 2.387 0.951
C -0.164 0.087 0.672
C -0.102 -0.974 -0.386
O -0.989 -0.880 -1.413
C 0.706 -2.036 -0.344
Cl 1.795 -2.344 0.956
H 0.187 3.250 0.530
H 0.662 -0.002 1.369
H -1.090 -0.030 1.244
H -1.133 0.063 -1.582
H 0.695 -2.782 -1.121